## Computed electron affinities of radicals (gas phase, 298.15 K, from a machine-learned potential, ±1.9 kJ/mol)

radical	anion	electron affinity (kJ/mol)
[C]#CCC=NCO	[C-]#CCC=NCO	310
C#CCC=NC[O]	C#CCC=NC[O-]	231
CC(F)[CH]S(C)(=O)=O	CC(F)[CH-]S(C)(=O)=O	254
[CH2]S(=O)(=O)CC(C)F	[CH2-]S(=O)(=O)CC(C)F	234
[NH]C(=O)c1cc(S)cc(C(=O)O)c1	[NH-]C(=O)c1cc(S)cc(C(=O)O)c1	329
NC(=O)c1cc([S])cc(C(=O)O)c1	NC(=O)c1cc([S-])cc(C(=O)O)c1	280
NC(=O)c1cc(S)cc(C([O])=O)c1	NC(=O)c1cc(S)cc(C(=O)[O-])c1	389